## Computed geometry (isolated molecules, Å, at the energy minimum)

27
C11H13NOS
O -0.4110 0.4297 -2.2432
C 2.6752 3.2173 -0.0765
C -1.7973 -1.4851 -2.5069
C 1.1049 0.6742 0.2042
H 0.0622 -2.1487 1.7784
C 2.1395 0.4622 2.3749
H 0.9536 1.2002 -0.7225
H 3.3256 2.7239 1.8425
H -0.9439 -1.9190 -0.2379
C -0.8227 -0.5977 -1.7371
C 0.4226 -0.5172 0.4208
H 1.5895 -1.2767 3.5089
H -3.2659 -0.4839 -0.2065
N -0.4630 -1.0756 -0.5172
C 1.9694 1.1718 1.1866
C 0.5972 -1.2213 1.6176
H -4.6456 -1.5964 -0.1525
C 1.4546 -0.7299 2.5867
H 3.2564 4.1266 -0.1075
S -2.9383 -2.4770 -1.5296
H -4.4024 -0.5687 -1.5769
C -3.9007 -1.1398 -0.7990
C 2.7055 2.4301 1.0030
H 2.8099 0.8449 3.1327
H 2.0812 2.9815 -0.9481
H -2.3418 -0.8377 -3.1909
H -1.2147 -2.1877 -3.1039
SMILES: C=Cc1cccc(NC(=O)CSC)c1

24
C10H10BrNO2
H -4.7394 -1.2563 0.6723
C 3.6807 -0.0830 -0.2380
H -4.0486 -0.5980 2.1446
H 2.2199 -1.5667 0.3136
C 2.3909 -0.5680 -0.0483
C 3.9171 1.2041 -0.7033
C 1.3062 0.2621 -0.3329
N -0.0342 -0.1260 -0.1875
H -2.3112 -1.9028 -0.6671
H 0.6886 2.2095 -1.0239
C 2.8213 2.0104 -0.9792
H -0.7424 0.5683 -0.3944
H 4.9202 1.5741 -0.8493
Br 3.0966 3.7673 -1.6173
O -2.5702 0.8859 -0.0411
C -2.0365 -1.4329 0.2831
H -2.2872 -2.1518 1.0598
C -2.9016 -0.1948 0.4049
H 4.5200 -0.7266 -0.0165
H -4.8334 0.5010 0.9846
C -0.5158 -1.3034 0.2857
O 0.1580 -2.2432 0.6629
C 1.5250 1.5614 -0.8011
C -4.2241 -0.3906 1.0882
SMILES: CC(=O)CC(=O)Nc1cccc(Br)c1

27
C11H11NO4
C 1.7407 -1.4552 2.8476
C -1.5122 1.4488 -2.6919
C -1.1521 -0.0103 -2.8877
C -0.2322 -0.7069 -1.8895
H -0.4195 0.8965 1.7172
H 2.5829 -3.0140 1.6474
O -1.6159 1.9589 -1.5940
H -0.8429 2.3182 -4.5106
H -0.8383 0.6157 -0.5094
H -0.7172 -0.1669 -3.8723
C -1.7734 2.2271 -3.9489
C 1.2784 -1.7822 0.4914
H -2.4779 1.6892 -4.5833
C 0.8882 -0.3521 2.8492
N -0.2789 -0.2216 -0.6234
H 1.4254 -2.3312 -0.4228
C 1.9251 -2.1570 1.6648
O -0.0868 1.4110 4.1276
C 0.2362 0.0363 1.6856
O 0.4398 -1.6513 -2.2606
C 0.6369 0.4485 4.0720
H 2.2435 -1.7510 3.7550
H -2.0997 -0.5591 -2.8820
H 1.0719 0.5806 5.8739
H -2.1567 3.2125 -3.7060
C 0.4257 -0.6751 0.5025
O 1.3088 -0.0095 5.1483
SMILES: CC(=O)CC(=O)Nc1cccc(C(=O)O)c1

29
C12H13NO3
C 0.2089 0.9067 0.0782
H 1.8933 -2.6396 -4.8308
H -1.0389 -0.6042 3.7987
C 1.0386 3.0552 0.8054
O -0.7812 2.3947 4.4971
C 0.9233 2.0790 -0.1746
C 0.4446 2.8748 2.0460
H -2.0533 0.3105 4.9402
C 1.1845 -2.9541 -4.0722
H 0.5214 3.6187 2.8248
C -0.3536 -2.0406 -2.2519
O -1.0013 -1.7620 0.0103
C -0.3926 0.7191 1.3223
H 1.6368 -3.7151 -3.4350
C -0.2702 1.7060 2.3008
H 1.3881 2.2202 -1.1421
C 0.7804 -1.7837 -3.2238
H -0.9384 -0.1897 1.5058
C -0.4271 -1.2637 -0.9410
C -0.8988 1.5333 3.6487
H 0.6355 0.1891 -1.8188
N 0.1356 -0.0305 -0.9656
O 1.3167 -0.6993 -3.3395
H -1.2768 -1.8251 -2.8001
C -1.6751 0.2715 3.9240
H 1.5956 3.9568 0.5948
H 0.3062 -3.4045 -4.5344
H -0.3978 -3.0957 -1.9911
H -2.5041 0.1722 3.2238
SMILES: CC(=O)CC(=O)Nc1cccc(C(C)=O)c1